## Computed bond lengths and angles (gas phase, atoms numbered as in the SMILES, hydrogens last)

### O=C(NCNC(F)F)c1cnoc1

bond: length (Å)
O1=C2: 1.223
C2-N3: 1.361
N3-C4: 1.454
C4-N5: 1.447
N5-C6: 1.393
C6-F7: 1.355
C6-F8: 1.384
C2-C9: 1.473
C9:C10: 1.423
C10:N11: 1.305
N11:O12: 1.396
O12:C13: 1.332
C13:C9: 1.358

angle: value (degrees)
O1-C2-N3: 122.1
O1-C2-C9: 121.8
N3-C2-C9: 116.2
C2-N3-C4: 118.1
N3-C4-N5: 115.4
C4-N5-C6: 117.5
N5-C6-F7: 110.1
N5-C6-F8: 113.8
F7-C6-F8: 104.1
C2-C9-C10: 132.1
C2-C9-C13: 125.0
C10-C9-C13: 102.9
C9-C10-N11: 112.1
C10-N11-O12: 105.4

### O=C(NCNc1conn1)[C@H]1CCN[C@H]2CCCC[C@@H]21

bond: length (Å)
O1=C2: 1.224
C2-N3: 1.363
N3-C4: 1.449
C4-N5: 1.453
N5-C6: 1.385
C6:C7: 1.357
C7:O8: 1.344
O8:N9: 1.395
N9:N10: 1.266
C2-C11: 1.513
C11-C12: 1.534
C12-C13: 1.519
C13-N14: 1.457
N14-C15: 1.456
C15-C16: 1.520
C16-C17: 1.525
C17-C18: 1.525
C18-C19: 1.525
C19-C20: 1.525
N10:C6: 1.375
C20-C11: 1.531
C20-C15: 1.528

angle: value (degrees)
O1-C2-N3: 121.0
O1-C2-C11: 122.7
N3-C2-C11: 116.3
C2-N3-C4: 119.0
N3-C4-N5: 114.4
C4-N5-C6: 115.4
N5-C6-C7: 132.2
N5-C6-N10: 121.4
C7-C6-N10: 106.4
C6-C7-O8: 108.0
C7-O8-N9: 106.9
O8-N9-N10: 108.5
N9-N10-C6: 110.3
C2-C11-C12: 110.1

### O=C(NCNc1conn1)[C@H]1CCN[C@@H]2CCCC[C@H]21

bond: length (Å)
O1=C2: 1.223
C2-N3: 1.362
N3-C4: 1.448
C4-N5: 1.449
N5-C6: 1.385
C6:C7: 1.358
C7:O8: 1.343
O8:N9: 1.394
N9:N10: 1.267
C2-C11: 1.512
C11-C12: 1.522
C12-C13: 1.536
C13-N14: 1.472
N14-C15: 1.455
C15-C16: 1.518
C16-C17: 1.528
C17-C18: 1.528
C18-C19: 1.529
C19-C20: 1.527
N10:C6: 1.375
C20-C11: 1.558
C20-C15: 1.536

angle: value (degrees)
O1-C2-N3: 121.1
O1-C2-C11: 123.4
N3-C2-C11: 115.5
C2-N3-C4: 119.6
N3-C4-N5: 115.1
C4-N5-C6: 116.3
N5-C6-C7: 131.8
N5-C6-N10: 121.9
C7-C6-N10: 106.3
C6-C7-O8: 108.0
C7-O8-N9: 106.9
O8-N9-N10: 108.4
N9-N10-C6: 110.3
C2-C11-C12: 111.6